# Computed isomers (gas phase, 298.15 K, from a machine-learned potential, ±0.3 kcal/mol)

## C13H14F2O

isomer,relative enthalpy (kcal/mol)
C=C[C@H](O/C=C\C(F)F)c1ccc(C)cc1,1.4
C=C[C@H](O/C=C/C(F)F)c1ccc(C)cc1,0.0

## C12H13NO4

isomer,relative enthalpy (kcal/mol)
O=C1NC(=O)[C@@H](CCO)[C@H]1Oc1ccccc1,1.7
O=C1NC(=O)[C@H](Oc2ccccc2)[C@H]1CCO,0.0